Computed heats of reaction (isolated molecules, 298.15 K, ±1.7 kJ/mol)

reaction	type	heat of reaction (kJ/mol)	ΔG (kJ/mol)
SCCBr + methane (C) -> bromoethane (CCBr) + methanethiol (CS)	exchange of groups with methane	14	7